Bond lengths and angles of CSc1nc(CO)cc(-c2ccccc2)n1, calculated (gas phase, atoms numbered as in the SMILES, hydrogens last)

| bond | length (Å) |
| --- | --- |
| C1-S2 | 1.797 |
| S2-C3 | 1.748 |
| C3:N4 | 1.343 |
| N4:C5 | 1.326 |
| C5-C6 | 1.507 |
| C6-O7 | 1.400 |
| C5:C8 | 1.393 |
| C8:C9 | 1.387 |
| C9-C10 | 1.479 |
| C10:C11 | 1.397 |
| C11:C12 | 1.389 |
| C12:C13 | 1.390 |
| C13:C14 | 1.391 |
| C14:C15 | 1.388 |
| C9:N16 | 1.347 |
| N16:C3 | 1.323 |
| C15:C10 | 1.397 |
| C1-H17 | 1.085 |
| C1-H18 | 1.086 |
| C1-H19 | 1.087 |
| C6-H20 | 1.094 |
| C6-H21 | 1.094 |
| O7-H22 | 0.967 |
| C8-H23 | 1.079 |
| C11-H24 | 1.081 |
| C12-H25 | 1.081 |
| C13-H26 | 1.081 |
| C14-H27 | 1.081 |
| C15-H28 | 1.080 |

| angle | value (degrees) |
| --- | --- |
| C1-S2-C3 | 100.8 |
| S2-C3-N4 | 113.5 |
| S2-C3-N16 | 119.8 |
| N4-C3-N16 | 126.7 |
| C3-N4-C5 | 116.1 |
| N4-C5-C6 | 116.1 |
| N4-C5-C8 | 122.0 |
| C6-C5-C8 | 121.8 |
| C5-C6-O7 | 112.5 |
| C5-C8-C9 | 117.4 |
| C8-C9-C10 | 122.6 |
| C8-C9-N16 | 120.8 |
| C10-C9-N16 | 116.5 |
| C9-C10-C11 | 121.2 |